Distorted molecules: calculated positions (Å) and forces (meV/Å, ±9); atoms in the order of the SMILES, hydrogens last

C=C[C@@H](N/C=C/SC)c1ccc(C(F)(F)F)cc1

Energy above the relaxed shape: 1463 meV

atom	x (Å)	y (Å)	z (Å)	Fx (meV/Å)	Fy (meV/Å)	Fz (meV/Å)
C1	-3.831	-0.654	1.780	367	-646	-2180
C2	-3.071	-0.458	0.661	-1251	-498	2046
C3	-1.820	0.323	0.713	1659	904	-2801
N4	-1.258	0.596	2.006	234	1777	-1483
C5	-0.195	1.510	2.195	-2087	-2080	-2635
C6	0.418	2.181	1.235	722	1669	-164
S7	1.671	3.396	1.702	-326	-1265	-649
C8	3.079	2.641	0.784	-808	1715	-302
C9	-0.774	-0.359	-0.335	-379	3	5323
C10	-0.807	-0.100	-1.654	691	248	-254
C11	0.141	-0.644	-2.475	190	-2017	-3664
C12	0.989	-1.659	-1.992	-472	1695	-126
C13	2.015	-2.344	-2.830	16	111	-1830
F14	3.276	-1.844	-2.674	-1166	-858	211
F15	1.736	-2.154	-4.181	326	-505	1664
F16	2.016	-3.682	-2.598	465	1231	-246
C17	0.968	-1.870	-0.633	3446	-1898	2265
C18	0.200	-1.196	0.293	-1714	784	-4878
H19	-4.710	-1.286	1.691	48	261	194
H20	-3.569	-0.261	2.738	109	194	315
H21	-3.364	-0.868	-0.318	153	236	615
H22	-2.041	1.290	0.185	172	-372	679
H23	-1.387	-0.081	2.690	-188	-1163	1256
H24	0.150	1.522	3.142	1004	219	3056
H25	0.088	2.178	0.206	113	-72	-74
H26	3.878	3.366	0.973	37	-357	-462
H27	2.789	2.571	-0.278	410	173	445
H28	3.337	1.688	1.154	194	-985	538
H29	-1.485	0.605	-2.020	-1043	872	-623
H30	0.033	-0.538	-3.627	480	200	2212
H31	1.813	-2.528	-0.201	-1560	695	-803
H32	0.171	-1.447	1.282	155	-269	2354

C=C[C@@H](Cl)O/C=C/Br

Energy above the relaxed shape: 2909 meV

atom	x (Å)	y (Å)	z (Å)	Fx (meV/Å)	Fy (meV/Å)	Fz (meV/Å)
C1	1.926	1.735	-0.841	-1144	-1940	-8422
C2	0.988	0.916	-1.381	40	465	8854
C3	-0.100	0.247	-0.318	2687	5084	-1175
Cl4	-1.643	1.045	-0.649	-1254	590	-389
O5	-0.185	-1.036	-0.521	170	-2984	641
C6	-0.805	-1.820	0.464	4513	4297	-6996
C7	-1.405	-1.398	1.408	-4882	5433	10913
Br8	-2.073	-2.568	2.794	86	245	-680
H9	2.067	1.932	0.073	831	1027	6987
H10	2.615	2.221	-1.543	-352	-71	315
H11	0.774	0.908	-2.323	-1114	-602	-5554
H12	0.129	0.706	0.700	186	-1442	-938
H13	-0.760	-2.698	0.174	488	-8301	-2396
H14	-1.401	-0.332	1.832	-256	-1803	-1160

C/C(=N\O)c1ccccc1

Energy above the relaxed shape: 159 meV

atom	x (Å)	y (Å)	z (Å)	Fx (meV/Å)	Fy (meV/Å)	Fz (meV/Å)
C1	-0.536	-2.327	0.483	-10	29	-29
C2	0.245	-1.083	0.780	-5	5	22
N3	1.089	-1.000	1.743	-2	-13	-15
O4	1.177	-2.209	2.450	5	10	-9
C5	0.065	0.144	-0.026	-6	-10	-3
C6	-1.121	0.361	-0.729	0	13	1
C7	-1.304	1.527	-1.466	21	-63	43
C8	-0.300	2.485	-1.517	494	-3193	2042
C9	0.889	2.273	-0.823	-10	-70	40
C10	1.071	1.115	-0.083	43	6	17
H11	0.098	-3.199	0.616	12	-16	7
H12	-0.923	-2.312	-0.531	7	-6	16
H13	-1.371	-2.426	1.177	-6	-2	2
H14	1.836	-2.001	3.115	-6	-2	3
H15	-1.914	-0.371	-0.691	-12	-13	1
H16	-2.232	1.683	-1.997	7	5	-1
H17	-0.427	3.315	-2.047	-513	3315	-2121
H18	1.678	3.011	-0.864	-7	3	-6
H19	1.991	0.944	0.456	-14	2	-10

C=C[C@@H](O/C=C/[C@@H]1CO1)[S@](C)=O

Energy above the relaxed shape: 405 meV

atom	x (Å)	y (Å)	z (Å)	Fx (meV/Å)	Fy (meV/Å)	Fz (meV/Å)
C1	-0.901	3.363	-0.751	-1634	-495	-1005
C2	-1.463	2.201	-1.163	421	1418	588
C3	-0.946	0.868	-0.774	-137	-1397	-2073
O4	0.243	0.974	-0.087	124	233	517
C5	1.179	-0.020	-0.151	-690	-1245	-514
C6	0.976	-1.304	-0.501	-2145	1091	27
C7	2.039	-2.279	-0.552	712	-679	-341
C8	2.680	-2.778	0.678	1180	-2744	-2798
O9	3.319	-1.831	-0.164	625	548	487
S10	-2.381	-0.027	0.039	747	252	1403
C11	-1.943	0.587	1.739	-1337	553	-506
O12	-2.101	-1.484	0.077	-114	16	-230
H13	-1.377	4.325	-1.034	620	-787	291
H14	-0.029	3.315	-0.147	560	288	358
H15	-2.364	2.203	-1.760	-34	-24	-62
H16	-0.805	0.219	-1.718	-138	769	1199
H17	2.133	0.344	0.120	778	339	197
H18	-0.066	-1.667	-0.690	1049	336	133
H19	2.099	-2.907	-1.441	-298	-24	248
H20	3.134	-3.813	0.609	-526	1314	319
H21	2.324	-2.479	1.587	-684	963	2163
H22	-1.954	1.702	1.734	73	-869	42
H23	-0.988	0.178	1.998	537	-113	-12
H24	-2.714	0.189	2.422	310	254	-431